Bonds broken and formed (calculated, gas phase, 298.15 K, bond dissociation enthalpies in kcal/mol, from a machine-learned potential, ±0.5 kcal/mol)

O=CC=CC1CCC1 + [H][H] (hydrogen) → C=O (formaldehyde) + C=CC1CCC1 (vinylcyclobutane)
Broken: C-C in O=CC=CC1CCC1 98.4, H-H in [H][H] (hydrogen) 104.1
Formed: C-H in C=O (formaldehyde) 88.1, C-H in C=CC1CCC1 (vinylcyclobutane) 111.1
ΔH = 202.5 - 199.2 = 3.3 kcal/mol